**Calculated conformers of C=C(C)[C@@H]1C(=O)OC[C@H]1c1ccc(C)cc1 (isolated molecules, atoms numbered as in the SMILES, hydrogens last, machine-learned potential, ±0.4 kJ/mol)**

conformer: shape | relative energy (kJ/mol)
1: C1-C2-C4-C5 -123°; C8-C9-C10-C11 -123° | 0.00
2: C1-C2-C4-C5 115°; C8-C9-C10-C11 113° | 3.13
3: C1-C2-C4-C5 24°; C8-C9-C10-C11 59° | 3.82
4: C1-C2-C4-C5 105°; C8-C9-C10-C11 -146° | 4.48
5: C1-C2-C4-C5 14°; C8-C9-C10-C11 40° | 4.93